Electron affinities of radicals (calculated, isolated molecules, 298.15 K, machine-learned potential, ±1.9 kJ/mol)

radical,anion,electron affinity (kJ/mol)
CSCS[CH]C(N)=O,CSCS[CH-]C(N)=O,187
CSCSCC([NH])=O,CSCSCC([NH-])=O,309